# Conformers (calculated, gas phase, atoms numbered as in the SMILES, hydrogens last, ±0.1 kcal/mol)

## C[C@@]12COC[C@H]1CC[C@H]2S(N)(=O)=O

{"conformer": "1", "shape": "C8-C9-S10-N11 -70°; C9-S10-N11-H27 124°", "delta_e_kcal_per_mol": 0.00}
{"conformer": "2", "shape": "C8-C9-S10-N11 172°; C9-S10-N11-H27 116°", "delta_e_kcal_per_mol": 0.70}
{"conformer": "3", "shape": "C8-C9-S10-N11 49°; C9-S10-N11-H27 -121°", "delta_e_kcal_per_mol": 0.95}
{"conformer": "4", "shape": "C8-C9-S10-N11 48°; C9-S10-N11-H27 -74°", "delta_e_kcal_per_mol": 2.52}

## C[C@@]12CSCCC[C@@H]1[C@H](CN[C@@H]1C[C@H]3NCO[C@@H]3C1)CSC2

{"conformer": "1", "shape": "C8-C9-C10-N11 171°; C9-C10-N11-C12 176°; C10-N11-C12-C13 -81°", "delta_e_kcal_per_mol": 0.00}
{"conformer": "2", "shape": "C8-C9-C10-N11 53°; C9-C10-N11-C12 72°; C10-N11-C12-C13 180°", "delta_e_kcal_per_mol": 0.69}
{"conformer": "3", "shape": "C8-C9-C10-N11 59°; C9-C10-N11-C12 -109°; C10-N11-C12-C13 -67°", "delta_e_kcal_per_mol": 0.90}
{"conformer": "4", "shape": "C8-C9-C10-N11 174°; C9-C10-N11-C12 -169°; C10-N11-C12-C13 67°", "delta_e_kcal_per_mol": 1.87}

## C[C@@]12CSCCC[C@@H]1[C@H](CN[C@H]1C[C@H]3NCO[C@@H]3C1)CSC2

{"conformer": "1", "shape": "C8-C9-C10-N11 47°; C9-C10-N11-C12 178°; C10-N11-C12-C13 172°; C1 on C2 axial; C3 on C2 equatorial; C7 on C8 axial; C10 on C9 equatorial", "delta_e_kcal_per_mol": 0.00}
{"conformer": "2", "shape": "C8-C9-C10-N11 162°; C9-C10-N11-C12 -83°; C10-N11-C12-C13 171°; C1 on C2 axial; C3 on C2 equatorial; C7 on C8 axial; C10 on C9 equatorial", "delta_e_kcal_per_mol": 0.59}
{"conformer": "3", "shape": "C8-C9-C10-N11 49°; C9-C10-N11-C12 56°; C10-N11-C12-C13 65°; C1 on C2 axial; C3 on C2 equatorial; C7 on C8 axial; C10 on C9 equatorial", "delta_e_kcal_per_mol": 0.80}